**Computed electron affinities of radicals (isolated molecules, 298.15 K, ±2 kJ/mol)**

{"radical": "COCc1cccc(O[O])c1", "anion": "COCc1cccc(O[O-])c1", "electron_affinity_kj_per_mol": 202.3}